# Reaction enthalpies from bond strengths (calculated, isolated molecules, 298.15 K, bond dissociation enthalpies in kcal/mol, from a machine-learned potential, ±0.6 kcal/mol)

OCc1cc2cccc(O)c2[nH]1 + bromine (BrBr) → Oc1cccc2cc(Br)[nH]c12 + OCBr; broken C-C in OCc1cc2cccc(O)c2[nH]1 107.7, Br-Br in bromine (BrBr) 46.0; formed C-Br in Oc1cccc2cc(Br)[nH]c12 86.7, C-Br in OCBr 68.7; ΔH 153.7 - 155.4 = -1.7 kcal/mol